## Computed tautomeric equilibria (gas phase, 298.15 K, ±1.5 kJ/mol)

tautomer A	tautomer B	ΔH (A to B) (kJ/mol)	ΔG (A to B) (kJ/mol)	B at equilibrium (%)
C=C(O)ONCSC	CSCNOC(C)=O	-113	-112	>99